Conformers (calculated, isolated molecules, atoms numbered as in the SMILES, hydrogens last, ±0.4 kJ/mol)

CS(=O)(=O)C[C@](O)(C#N)OC(F)(F)F

conformer: shape | energy above the lowest (kJ/mol)
1: C1-S2-C5-C6 -82°; S2-C5-C6-O7 -58°; C5-C6-O7-H20 45°; C5-C6-O10-C11 -167°; C6-O10-C11-F12 -44°; hydrogen bond O7-H···O3 1.84 Å | 0.00
2: C1-S2-C5-C6 -80°; S2-C5-C6-O7 -59°; C5-C6-O7-H20 44°; C5-C6-O10-C11 162°; C6-O10-C11-F12 157°; hydrogen bond O7-H···O3 1.84 Å | 4.62
3: C1-S2-C5-C6 88°; S2-C5-C6-O7 59°; C5-C6-O7-H20 -49°; C5-C6-O10-C11 -167°; C6-O10-C11-F12 82°; hydrogen bond O7-H···O3 1.85 Å | 9.44
4: C1-S2-C5-C6 153°; S2-C5-C6-O7 -62°; C5-C6-O7-H20 49°; C5-C6-O10-C11 -167°; C6-O10-C11-F12 79°; hydrogen bond O7-H···O3 1.85 Å | 12.13
5: C1-S2-C5-C6 84°; S2-C5-C6-O7 57°; C5-C6-O7-H20 -42°; C5-C6-O10-C11 -89°; C6-O10-C11-F12 46°; hydrogen bond O7-H···O3 1.83 Å | 14.82

N#CC[C@](N)(C#N)Cc1ccc(C(F)(F)F)cc1

1: C2-C3-C4-N5 57°; C3-C4-N5-H21 179°; C3-C4-C8-C9 -177°; C4-C8-C9-C10 -85°; C11-C12-C13-F14 -34° | 0.00
2: C2-C3-C4-N5 -176°; C3-C4-N5-H21 177°; C3-C4-C8-C9 -175°; C4-C8-C9-C10 94°; C11-C12-C13-F14 74° | 1.34
3: C2-C3-C4-N5 -60°; C3-C4-N5-H21 60°; C3-C4-C8-C9 51°; C4-C8-C9-C10 -100°; C11-C12-C13-F14 -88° | 2.05
4: C2-C3-C4-N5 56°; C3-C4-N5-H21 -63°; C3-C4-C8-C9 56°; C4-C8-C9-C10 80°; C11-C12-C13-F14 146° | 2.73
5: C2-C3-C4-N5 -61°; C3-C4-N5-H21 63°; C3-C4-C8-C9 -176°; C4-C8-C9-C10 -85°; C11-C12-C13-F14 149° | 4.13